**Calculated conformers (gas phase, atoms numbered as in the SMILES, hydrogens last, ±0.4 kJ/mol)**

C[C@@]1(C=O)CNc2c1cnn2CC(=O)c1ncno1

conformer: shape | ΔE (kJ/mol)
1: C1-C2-C3-O4 117°; N10-N11-C12-C13 121°; N11-C12-C13-O14 11°; C12-C13-C15-N16 3° | 0.0
2: C1-C2-C3-O4 112°; N10-N11-C12-C13 -125°; N11-C12-C13-O14 -12°; C12-C13-C15-N16 -1° | 3.4
3: C1-C2-C3-O4 -5°; N10-N11-C12-C13 -126°; N11-C12-C13-O14 -13°; C12-C13-C15-N16 -2° | 3.5

CC(=O)Oc1ccc(CC(=O)O)s1

1: C1-C2-O4-C5 -179°; C2-O4-C5-C6 -2°; C7-C8-C9-C10 112°; C8-C9-C10-O11 2°; C9-C10-O12-H21 -180° | 0.0
2: C1-C2-O4-C5 -179°; C2-O4-C5-C6 -11°; C7-C8-C9-C10 108°; C8-C9-C10-O11 99°; C9-C10-O12-H21 177° | 0.1
3: C1-C2-O4-C5 180°; C2-O4-C5-C6 0°; C7-C8-C9-C10 103°; C8-C9-C10-O11 3°; C9-C10-O12-H21 -180° | 0.1
4: C1-C2-O4-C5 179°; C2-O4-C5-C6 15°; C7-C8-C9-C10 110°; C8-C9-C10-O11 92°; C9-C10-O12-H21 177° | 0.1
5: C1-C2-O4-C5 177°; C2-O4-C5-C6 55°; C7-C8-C9-C10 -67°; C8-C9-C10-O11 20°; C9-C10-O12-H21 -177° | 3.9

O=C(O)c1nnn(CNC(=O)c2nccnn2)n1

1: O1-C2-O3-H19 180°; O1-C2-C4-N5 -179°; N6-N7-C8-N9 131°; N7-C8-N9-C10 -80°; C8-N9-C10-O11 -6°; hydrogen bond O3-H···N5 2.14 Å | 0.0
2: O1-C2-O3-H19 0°; O1-C2-C4-N5 -2°; N6-N7-C8-N9 -119°; N7-C8-N9-C10 90°; C8-N9-C10-O11 6° | 3.5
3: O1-C2-O3-H19 0°; O1-C2-C4-N5 176°; N6-N7-C8-N9 34°; N7-C8-N9-C10 76°; C8-N9-C10-O11 8° | 5.0
4: O1-C2-O3-H19 0°; O1-C2-C4-N5 -1°; N6-N7-C8-N9 40°; N7-C8-N9-C10 76°; C8-N9-C10-O11 7° | 5.3
5: O1-C2-O3-H19 -180°; O1-C2-C4-N5 1°; N6-N7-C8-N9 100°; N7-C8-N9-C10 98°; C8-N9-C10-O11 2°; hydrogen bond O3-H···N18 2.17 Å | 6.7